Isomers, computed (isolated molecules, 298.15 K):

C7H14FPS (±0.5 kcal/mol)

| isomer | relative enthalpy (kcal/mol) |
| --- | --- |
| CP(C)[C@H]1CC[C@@](F)(S)C1 | 0.0 |
| CP(C)CS[C@H]1CC[C@@H]1F | 21.3 |

C11H13FN4O3S (±0.3 kcal/mol)

| isomer | relative enthalpy (kcal/mol) |
| --- | --- |
| C#CN(O)c1cc([C@H](O)[C@@]2(NO)SCC[C@@H]2F)ncn1 | 0.0 |
| C#CN(O)c1cc([C@H](O)[C@]2(NO)SCC[C@H]2F)ncn1 | 0.9 |
| C#CN(O)c1cc([C@H](O)[C@]2(NO)SCC[C@@H]2F)ncn1 | 1.0 |
| C#CN(O)c1cc([C@H](O)[C@@]2(NO)SCC[C@H]2F)ncn1 | 2.2 |

C15H18N2O4S2 (±1 kcal/mol)

| isomer | relative enthalpy (kcal/mol) |
| --- | --- |
| CCOc1c(S)c(NC(C)=O)c2cccc(C)c2c1S(N)(=O)=O | 0.0 |
| C[C@H]1C[C@H](S(=O)(=O)Nc2cccc3ccccc23)O[C@@H](NO)S1 | 37.9 |
| COCC(=O)Oc1csnc1SCCCc1cccc(NO)c1 | 53.8 |

C5H9NO2 (±0.18 kcal/mol)

| isomer | relative enthalpy (kcal/mol) |
| --- | --- |
| N[C@H]1CC[C@H](O)C1=O | 0.0 |
| N[C@H]1CC[C@@H](O)C1=O | 0.2 |

C12H22N4OSSi (±0.3 kcal/mol)

| isomer | relative enthalpy (kcal/mol) |
| --- | --- |
| C[Si](C)(C)NC[C@H]1CCC[C@@H]1C(=O)Nc1ncsn1 | 0.0 |
| C[Si](C)(C)NC[C@H]1CCC[C@H]1C(=O)Nc1ncsn1 | 1.3 |

C6H10N2O3S (±0.5 kcal/mol)

| isomer | relative enthalpy (kcal/mol) |
| --- | --- |
| CCc1cc(N)oc1S(N)(=O)=O | 0.0 |
| CCS(=O)(=O)c1[nH]cnc1OC | 2.5 |
| CCOc1[nH]cnc1S(C)(=O)=O | 4.7 |
| CS(=O)(=O)c1cc(CCO)n[nH]1 | 7.5 |
| CN(C)c1nc(S(C)(=O)=O)co1 | 9.7 |
| CN(C)c1coc(S(C)(=O)=O)n1 | 20.6 |
| CC(C)c1conc1S(N)(=O)=O | 22.2 |
| Cc1onc(S(C)(=O)=O)c1CN | 26.9 |
| CC(C)CS(=O)(=O)c1ncno1 | 29.9 |
| CN(C)c1cc(S(C)(=O)=O)no1 | 37.3 |
| CN(C)c1cc(S(C)(=O)=O)on1 | 40.2 |
| CS[C@H]1CCN([N+](=O)[O-])C(=O)C1 | 57.8 |

C7H6F3NO (±0.5 kcal/mol)

| isomer | relative enthalpy (kcal/mol) |
| --- | --- |
| OCc1cnccc1C(F)(F)F | 0.0 |
| COc1ccnc(C(F)(F)F)c1 | 2.2 |
| N#CC/C=C/C=C/OC(F)(F)F | 21.3 |
| N#CCC1=C[C@H](OC(F)(F)F)C1 | 29.6 |
| CC#C[C@H]1C(=O)N[C@@H]1C(F)(F)F | 33.1 |
| C#CCCC(=O)/N=C/C(F)(F)F | 45.2 |

C10H19NO6S (±0.3 kcal/mol)

| isomer | relative enthalpy (kcal/mol) |
| --- | --- |
| CO[C@]1(S(C)(=O)=O)CC[C@H](C(=O)O)C[C@H](CO)N1 | 0.0 |
| CO[C@]1(S(C)(=O)=O)CC[C@H](C(=O)O)C[C@@H](CO)N1 | 1.8 |
| CO[C@]1(S(C)(=O)=O)CC[C@@H](C(=O)O)C[C@H](CO)N1 | 1.8 |
| CO[C@]1(S(C)(=O)=O)CC[C@@H](C(=O)O)C[C@@H](CO)N1 | 2.7 |